A relaxed molecule, calculated positions (Å). Atoms in the order of the SMILES, hydrogens last

S=C(CC1CC1)OC[C@@H]1CO1

S1: at (-1.850, 1.787, -0.816)
C2: at (-0.852, 0.499, -0.897)
C3: at (0.238, 0.318, -1.915)
C4: at (1.597, 0.453, -1.269)
C5: at (2.738, 0.987, -2.085)
C6: at (2.126, 1.831, -0.998)
O7: at (-0.852, -0.530, -0.051)
C8: at (-1.774, -0.502, 1.045)
C9: at (-1.544, -1.743, 1.836)
C10: at (-1.766, -1.738, 3.280)
O11: at (-0.443, -1.710, 2.743)
H12: at (0.132, -0.672, -2.364)
H13: at (0.113, 1.071, -2.690)
H14: at (1.832, -0.307, -0.539)
H15: at (2.532, 1.263, -3.109)
H16: at (3.719, 0.572, -1.913)
H17: at (1.507, 2.664, -1.298)
H18: at (2.698, 1.988, -0.097)
H19: at (-2.791, -0.456, 0.654)
H20: at (-1.590, 0.387, 1.648)
H21: at (-1.647, -2.679, 1.297)
H22: at (-2.042, -2.659, 3.775)
H23: at (-2.081, -0.822, 3.763)

Bonds of each atom but hydrogen, with their lengths:
S1: C2 1.631
C2: S1 1.631, C3 1.502, O7 1.332
C3: C2 1.502, C4 1.511, H12 1.092, H13 1.088
C4: C3 1.511, C5 1.501, C6 1.501, H14 1.080
C5: C4 1.501, C6 1.506, H15 1.080, H16 1.079
C6: C4 1.501, C5 1.506, H17 1.080, H18 1.079
O7: C2 1.332, C8 1.433
C8: O7 1.433, C9 1.490, H19 1.091, H20 1.090
C9: C8 1.490, C10 1.461, O11 1.427, H21 1.085
C10: C9 1.461, O11 1.428, H22 1.081, H23 1.082
O11: C9 1.427, C10 1.428

Double bond: S1=C2